Computed tautomers (isolated molecules, 298.15 K, from a machine-learned potential, ±0.5 kcal/mol):

tautomer A: tautomer B, ΔH (A to B) (kcal/mol), ΔG (A to B) (kcal/mol)
CC(O)=NN1CC(F)C=C1O: CC(=O)NN1CC(F)CC1=O, -27.2, -28.1
C=C(O)NN1CC(F)CC1=O: CC(=O)NN1CC(F)CC1=O, -23.6, -24.7
C=C(O)NN1CC(F)C=C1O: CC(=O)NN1CC(F)CC1=O, -43.8, -44.9
CC(=O)NN1CC(F)C=C1O: CC(=O)NN1CC(F)CC1=O, -23.1, -23.6
NC(C(=O)OCC=O)=[N+]([O-])O: NC(C(=O)OCC=O)[N+](=O)[O-], -5.4, -6.4
NC(=C(O)OC=CO)[N+](=O)[O-]: NC(C(=O)OCC=O)[N+](=O)[O-], -19.9, -20.7
NC(=C(O)OCC=O)[N+](=O)[O-]: NC(C(=O)OCC=O)[N+](=O)[O-], -14.4, -15.4
NC(C(=O)OC=CO)=[N+]([O-])O: NC(C(=O)OCC=O)[N+](=O)[O-], -12.6, -13.6
C=C(O)OCC(O)(C#N)c1ccc(C)cc1: CC(=O)OCC(O)(C#N)c1ccc(C)cc1, -26.7, -26.6